Computed hydrolysis of the C(=O)-N bond with O by substituent (isolated molecules, 298.15 K, machine-learned potential, ±0.6 kcal/mol):

substituent	molecule	product	reaction enthalpy (kcal/mol)
acetoxy	CC(=O)OCC(=O)NC[SiH3]	CC(=O)OCC(=O)O + NC[SiH3]	7.9
2-thienyl	O=C(Cc1cccs1)NC[SiH3]	NC[SiH3] + O=C(O)Cc1cccs1	9.0
mercapto	O=C(CS)NC[SiH3]	NC[SiH3] + O=C(O)CS	9.0
formyl	O=CCC(=O)NC[SiH3]	NC[SiH3] + O=CCC(=O)O	9.0
H	CC(=O)NC[SiH3]	CC(=O)O + NC[SiH3]	5.7
bromo	O=C(CBr)NC[SiH3]	NC[SiH3] + O=C(O)CBr	10.4